Computed conformers (gas phase, atoms numbered as in the SMILES, hydrogens last, ±0.004 eV):

N#C[C@H]1C[C@H](CF)N[C@@H]1Br:

conformer: shape; relative energy (eV)
1: C4-C5-C6-F7 -177°; 0.000
2: C4-C5-C6-F7 64°; 0.128
3: C4-C5-C6-F7 -56°; 0.265

18
N#C[C@H]1C[C@H](CF)N[C@@H]1Br conformer 1, 0.000 eV
N -1.9957 -2.8635 -0.7270
C -1.1865 -2.2428 -0.1821
C -0.1534 -1.4551 0.4981
C 0.7499 -0.7181 -0.5097
C 0.0205 0.6096 -0.7809
C 0.9625 1.7884 -0.6966
F 0.2339 2.9552 -0.8863
N -1.0203 0.6474 0.2441
C -0.8060 -0.2893 1.2399
Br 0.5344 0.2778 2.6992
H 0.4035 -2.1055 1.1657
H 0.9155 -1.2975 -1.4125
H 1.7104 -0.5306 -0.0314
H -0.4544 0.6146 -1.7628
H 1.4321 1.8433 0.2847
H 1.7222 1.7347 -1.4767
H -1.3913 1.5492 0.4953
H -1.6774 -0.5179 1.8390

18
N#C[C@H]1C[C@H](CF)N[C@@H]1Br conformer 2, 0.128 eV
N 1.0817 2.7555 -1.6374
C 0.6472 2.2088 -0.7156
C 0.1200 1.4694 0.4365
C -0.9869 0.5013 0.0007
C -0.2056 -0.6644 -0.6092
C -0.9013 -1.9954 -0.4300
F -2.1045 -1.9713 -1.1175
N 1.0506 -0.6552 0.1370
C 1.2026 0.4972 0.9230
Br 0.8615 0.1542 2.8797
H -0.1926 2.1718 1.2035
H -1.6919 0.9436 -0.6956
H -1.5235 0.1689 0.8889
H -0.0344 -0.4879 -1.6747
H -1.1063 -2.1742 0.6252
H -0.3016 -2.8126 -0.8294
H 1.8759 -1.0060 -0.3140
H 2.2090 0.8966 0.9288

18
N#C[C@H]1C[C@H](CF)N[C@@H]1Br conformer 3, 0.265 eV
N -0.6329 -3.7573 0.3714
C -0.3221 -2.6462 0.4503
C 0.0362 -1.2347 0.5213
C 0.3214 -0.5955 -0.8482
C -0.1565 0.8742 -0.6833
C 0.9384 1.8879 -0.8865
F 1.9823 1.6188 -0.0068
N -0.7303 1.0081 0.6668
C -1.0901 -0.3378 1.0578
Br -1.3058 -0.4741 2.9662
H 0.8982 -1.1201 1.1793
H -0.2431 -1.1011 -1.6286
H 1.3787 -0.6574 -1.0940
H -0.9372 1.0890 -1.4154
H 1.3344 1.8375 -1.8994
H 0.5824 2.8953 -0.6758
H -0.0060 1.3320 1.3010
H -2.0481 -0.6184 0.6236

N#C[C@H]1C[C@@H](CF)N[C@H]1Br:

1: C4-C5-C6-F7 178°; 0.000
2: C4-C5-C6-F7 -66°; 0.068
3: C4-C5-C6-F7 56°; 0.129

18
N#C[C@H]1C[C@@H](CF)N[C@H]1Br conformer 1, 0.000 eV
N -2.3761 1.6637 -2.4584
C -1.4634 1.3989 -1.8004
C -0.3194 1.1272 -0.9392
C -0.6924 0.7217 0.4965
C 0.5547 -0.0267 0.9958
C 0.1880 -1.3231 1.6807
F 1.3562 -1.9686 2.0666
N 1.3565 -0.2259 -0.2150
C 0.5957 -0.0183 -1.3675
Br -0.5416 -1.6070 -1.9310
H 0.3019 2.0251 -0.9166
H -0.9424 1.5816 1.1103
H -1.5538 0.0549 0.4660
H 1.1302 0.5782 1.6979
H -0.4037 -1.1330 2.5764
H -0.3522 -1.9845 1.0052
H 1.9777 -1.0197 -0.2080
H 1.1839 0.1554 -2.2594

18
N#C[C@H]1C[C@@H](CF)N[C@H]1Br conformer 2, 0.068 eV
N 0.9385 -1.7423 -3.2355
C 0.9721 -1.1696 -2.2321
C 1.0431 -0.4018 -0.9955
C -0.0404 0.6803 -0.8564
C -0.1163 0.9257 0.6600
C -1.5413 0.9471 1.1770
F -2.1851 2.0510 0.6424
N 0.6646 -0.1756 1.2359
C 0.8743 -1.1950 0.2982
Br -0.6748 -2.4853 0.1087
H 2.0322 0.0585 -0.9452
H 0.2056 1.5769 -1.4163
H -0.9882 0.2935 -1.2267
H 0.3528 1.8742 0.9257
H -2.0826 0.0512 0.8761
H -1.5614 1.0436 2.2637
H 0.4177 -0.4710 2.1671
H 1.6891 -1.8613 0.5526

18
N#C[C@H]1C[C@@H](CF)N[C@H]1Br conformer 3, 0.129 eV
N 3.6171 -0.0353 -1.2799
C 2.5504 0.2626 -0.9491
C 1.1925 0.6591 -0.5995
C 0.1085 -0.3512 -0.9910
C -1.0938 0.1278 -0.1726
C -2.0130 -0.9801 0.2846
F -1.3226 -1.9294 1.0118
N -0.4977 0.8984 0.9288
C 0.9131 0.8557 0.8911
Br 1.7265 -0.6377 1.9512
H 0.9905 1.6177 -1.0846
H -0.0849 -0.3609 -2.0601
H 0.4128 -1.3460 -0.6695
H -1.7121 0.8018 -0.7749
H -2.8047 -0.5845 0.9224
H -2.4632 -1.4721 -0.5781
H -0.9021 0.7465 1.8390
H 1.3827 1.7275 1.3304